A distorted molecule: calculated positions (bohr), displacements from the relaxed shape (bohr), forces (hartree/bohr, ±0.00018) and work on the way back, half of force times distance (hartree); atoms in the order of the SMILES, hydrogens last

# OC1=C[C@H](F)C1

atom  x (bohr)  y (bohr)  z (bohr)  dx (bohr)  dy (bohr)  dz (bohr)  Fx (hartree/bohr)  Fy (hartree/bohr)  Fz (hartree/bohr)  work (hartree)
O1    0.826     3.726     1.544     0.000      0.000      0.000      -0.0027            -0.0001            -0.0002            0.0000
C2    0.302     1.509     0.436     0.000      0.000      0.000      0.0000             -0.0087            -0.0030            0.0000
C3    0.241     0.582     -1.926    0.000      0.000      0.000      0.0073             -0.0172            0.0000             0.0000
C4    -0.178    -2.143    -0.987    0.114      -0.113     -0.029     -0.0793            0.0895             0.0217             0.0099
F5    -2.587    -3.055    -1.700    0.000      0.000      0.000      0.0163             -0.0045            0.0005             0.0000
C6    -0.331    -0.919    1.759     0.000      0.000      0.000      0.0120             -0.0099            -0.0070            0.0000
H7    1.254     4.945     0.268     0.000      0.000      0.000      0.0000             0.0001             -0.0001            0.0000
H8    0.555     1.338     -3.793    0.000      0.000      0.000      0.0003             0.0009             0.0001             0.0000
H9    1.140     -3.464    -1.304    0.000      0.000      0.000      0.0466             -0.0499            -0.0125            0.0000
H10   -2.198    -0.993    2.613     0.000      0.000      0.000      -0.0005            -0.0022            -0.0025            0.0000
H11   1.089     -1.641    3.060     0.000      0.000      0.000      0.0000             0.0020             0.0031             0.0000

Sum of the work: 0.0099 hartree. Energy above the relaxed shape: 0.0094 hartree